Reaction energies (computed, isolated molecules, 298.15 K, ±3 kJ/mol)

reaction: reaction enthalpy (kJ/mol) | ΔG (kJ/mol) | log10 K
NC(=O)C1CCC(C(N)=O)CC1 + water (O) -> ammonia (N) + NC(=O)C1CCC(C(=O)O)CC1: 3.7 | 4.5 | -0.8
NC(=O)C1CCC(C(N)=O)CC1 + chlorine (ClCl) -> NC(=O)C1CCC(C(N)=O)C(Cl)C1 + hydrogen chloride (Cl): -133.4 | -130.0 | 22.8
NC(=O)C1CCC(C(N)=O)CC1 + methane (C) -> CC1CCC(C(N)=O)CC1 + formamide (NC=O): 33.9 | 24.5 | -4.3
NC(=O)C1CCC(C(N)=O)CC1 + chlorine (ClCl) -> NC(=O)C1CCC(Cl)(C(N)=O)CC1 + hydrogen chloride (Cl): -133.2 | -128.4 | 22.5
NC(=O)C1CCC(CO)CC1 + methane (C) -> CC1CCC(CO)CC1 + formamide (NC=O): 33.1 | 26.1 | -4.6
NC(=O)C1CCC(CO)CC1 -> NC(=O)C1CCC(C=O)CC1 + hydrogen ([H][H]): 70.3 | 34.7 | -6.1
NC(=O)C1CCC(CO)CC1 + chlorine (ClCl) -> NC(=O)C1CCC(C(O)Cl)CC1 + hydrogen chloride (Cl): -132.1 | -126.9 | 22.2
NC(=O)C1CCC(CO)CC1 + chlorine (ClCl) -> NC(=O)C1(Cl)CCC(CO)CC1 + hydrogen chloride (Cl): -136.2 | -129.4 | 22.7
NC(=O)C1CCC(CO)CC1 + methane (C) -> CC1CCC(C(N)=O)CC1 + methanol (CO): 21.9 | 14.3 | -2.5
NC(=O)C1CCC(CO)CC1 + water (O) -> ammonia (N) + O=C(O)C1CCC(CO)CC1: 2.1 | 5.1 | -0.9
NC(=O)C1CCC(CO)CC1 -> C=C1CCC(C(N)=O)CC1 + water (O): 29.4 | -16.9 | 3.0
NC1CCC(C(F)(F)F)CC1 + chlorine (ClCl) -> NC1CCC(Cl)(C(F)(F)F)CC1 + hydrogen chloride (Cl): -117.1 | -111.7 | 19.6
NC1CCC(C(F)(F)F)CC1 + methane (C) -> CC1CCC(N)CC1 + fluoroform (FC(F)F): 41.4 | 34.1 | -6.0
NC1CCC(C(F)(F)F)CC1 + chlorine (ClCl) -> NC1(Cl)CCC(C(F)(F)F)CC1 + hydrogen chloride (Cl): -156.2 | -152.0 | 26.6
NC1CCC(C=O)CC1 + hydroxylamine (NO) -> NC1CCC(C=NO)CC1 + water (O): -54.3 | -48.9 | 8.6
NC1CCC(C=O)CC1 + methane (C) -> formaldehyde (C=O) + CC1CCC(N)CC1: 42.6 | 38.6 | -6.8
NC1CCC(C=O)CC1 + hydrogen peroxide (OO) -> NC1CCC(C(=O)O)CC1 + water (O): -370.4 | -364.3 | 63.8
NC1CCC(C=O)CC1 + hydrogen ([H][H]) -> NC1CCC(CO)CC1: -70.0 | -33.5 | 5.9
NC1CCC(C=O)CC1 + chlorine (ClCl) -> NC1CCC(C=O)CC1Cl + hydrogen chloride (Cl): -134.4 | -131.1 | 23.0
NC1CCC(C=O)CC1 + methanol (CO) -> COC(O)C1CCC(N)CC1: -48.6 | 4.7 | -0.8
NC1CCC(C=O)CC1 + hydrogen cyanide (C#N) -> N#CC(O)C1CCC(N)CC1: -57.8 | -11.4 | 2.0
NC1CCC(C=O)CC1 + chlorine (ClCl) -> NC1(Cl)CCC(C=O)CC1 + hydrogen chloride (Cl): -157.2 | -152.1 | 26.6
NC1CCC(Cc2ccccc2)CC1 + chlorine (ClCl) -> NC1CCC(Cc2ccccc2)C(Cl)C1 + hydrogen chloride (Cl): -134.7 | -130.4 | 22.8
NC1CCC(Cc2ccccc2)CC1 + nitric acid (O[N+](=O)[O-]) -> NC1CCC(Cc2ccc([N+](=O)[O-])cc2)CC1 + water (O): -130.7 | -123.7 | 21.7
NC1CCC(Cc2ccccc2)CC1 + chlorine (ClCl) -> NC1CCC(C(Cl)c2ccccc2)CC1 + hydrogen chloride (Cl): -122.5 | -119.1 | 20.9
NC1CCC(Cc2ccccc2)CC1 + chlorine (ClCl) -> NC1CCC(Cc2ccc(Cl)cc2)CC1 + hydrogen chloride (Cl): -123.7 | -120.7 | 21.1
NC1CCC(Cc2ccccc2)CC1 + methane (C) -> CC1CCC(N)CC1 + toluene (Cc1ccccc1): 13.6 | 1.1 | -0.2
NC1CCC(Cc2ccccc2)CC1 + chlorine (ClCl) -> NC1CCC(Cc2ccccc2Cl)CC1 + hydrogen chloride (Cl): -126.2 | -122.3 | 21.4
NC1CCC(Cc2ccccc2)CC1 + nitric acid (O[N+](=O)[O-]) -> NC1CCC(Cc2cccc([N+](=O)[O-])c2)CC1 + water (O): -128.9 | -121.7 | 21.3
NC1CCC(S)CC1 + chlorine (ClCl) -> NC1(Cl)CCC(S)CC1 + hydrogen chloride (Cl): -156.1 | -152.2 | 26.7
NC1CCC(S)CC1 + chlorine (ClCl) -> NC1CCC(S)C(Cl)C1 + hydrogen chloride (Cl): -129.7 | -125.8 | 22.0